Conformers, computed (isolated molecules, atoms numbered as in the SMILES, hydrogens last, ±0.1 kcal/mol):

C#C/C(=C/C=C/c1cncs1)NC(=O)C/N=C\[C@H]1CCCSC1

conformer: shape, relative energy (kcal/mol)
1: C3-C4-C5-C6 175°; C5-C6-C7-C8 178°; C2-C3-N12-C13 -35°; C3-N12-C13-O14 -1°; N12-C13-C15-N16 3°; C17 on C18 equatorial; hydrogen bond N12-H···N16 2.06 Å, 0.00
2: C3-C4-C5-C6 176°; C5-C6-C7-C8 179°; C2-C3-N12-C13 -35°; C3-N12-C13-O14 -1°; N12-C13-C15-N16 1°; C17 on C18 axial; hydrogen bond N12-H···N16 2.05 Å, 0.69
3: C3-C4-C5-C6 -176°; C5-C6-C7-C8 24°; C2-C3-N12-C13 126°; C3-N12-C13-O14 6°; N12-C13-C15-N16 -17°; C17 on C18 equatorial, 0.72
4: C3-C4-C5-C6 174°; C5-C6-C7-C8 -11°; C2-C3-N12-C13 -29°; C3-N12-C13-O14 -1°; N12-C13-C15-N16 0°; C17 on C18 equatorial; hydrogen bond N12-H···N16 2.04 Å, 4.93
5: C3-C4-C5-C6 -175°; C5-C6-C7-C8 -180°; C2-C3-N12-C13 34°; C3-N12-C13-O14 2°; N12-C13-C15-N16 -3°; hydrogen bond N12-H···N16 2.05 Å, 5.41

C#C/C(=C/C=C\c1cncs1)NC(=O)C/N=C/[C@H]1CCCSC1

1: C3-C4-C5-C6 178°; C5-C6-C7-C8 180°; C2-C3-N12-C13 -3°; C3-N12-C13-O14 -1°; N12-C13-C15-N16 -13°; C17 on C18 equatorial; hydrogen bond N12-H···N16 2.03 Å, 0.00
2: C3-C4-C5-C6 -36°; C5-C6-C7-C8 -25°; C2-C3-N12-C13 145°; C3-N12-C13-O14 -1°; N12-C13-C15-N16 -8°; C17 on C18 equatorial; hydrogen bond N12-H···N16 2.09 Å, 0.03
3: C3-C4-C5-C6 169°; C5-C6-C7-C8 -31°; C2-C3-N12-C13 -31°; C3-N12-C13-O14 -1°; N12-C13-C15-N16 -8°; C17 on C18 equatorial; hydrogen bond N12-H···N16 2.08 Å, 0.95
4: C3-C4-C5-C6 -54°; C5-C6-C7-C8 174°; C2-C3-N12-C13 -33°; C3-N12-C13-O14 4°; N12-C13-C15-N16 22°; hydrogen bond N12-H···N16 2.14 Å, 1.89
5: C3-C4-C5-C6 -166°; C5-C6-C7-C8 31°; C2-C3-N12-C13 42°; C3-N12-C13-O14 2°; N12-C13-C15-N16 -119°; C17 on C18 equatorial, 5.50

C#C/C(=C\Cc1cnncn1)C(C)=O

1: C3-C4-C5-C6 -104°; C4-C5-C6-C7 81°; C2-C3-C12-C13 -1°, 0.00
2: C3-C4-C5-C6 -106°; C4-C5-C6-C7 88°; C2-C3-C12-C13 0°, 0.02
3: C3-C4-C5-C6 -117°; C4-C5-C6-C7 -87°; C2-C3-C12-C13 4°, 1.09
4: C3-C4-C5-C6 -116°; C4-C5-C6-C7 112°; C2-C3-C12-C13 -180°, 1.44

C#C/C(=C/c1c(C)ccc(C#N)c1P(C)C)NO

1: C3-C4-C5-C6 -66°; C10-C13-P14-C15 -44°; C2-C3-N17-O18 142°; C3-N17-O18-H33 112°, 0.00
2: C3-C4-C5-C6 -112°; C10-C13-P14-C15 -46°; C2-C3-N17-O18 -139°; C3-N17-O18-H33 -111°, 0.61
3: C3-C4-C5-C6 76°; C10-C13-P14-C15 -108°; C2-C3-N17-O18 58°; C3-N17-O18-H33 -118°, 2.13
4: C3-C4-C5-C6 -88°; C10-C13-P14-C15 -146°; C2-C3-N17-O18 -155°; C3-N17-O18-H33 -112°, 2.85

C#C/C(=C\c1c(C)ccc(C#N)c1P(C)C)NO

1: C3-C4-C5-C6 74°; C10-C13-P14-C15 -60°; C2-C3-N17-O18 -164°; C3-N17-O18-H33 -117°, 0.00
2: C3-C4-C5-C6 -78°; C10-C13-P14-C15 -39°; C2-C3-N17-O18 164°; C3-N17-O18-H33 116°, 0.01
3: C3-C4-C5-C6 -73°; C10-C13-P14-C15 -44°; C2-C3-N17-O18 -165°; C3-N17-O18-H33 -121°, 0.42
4: C3-C4-C5-C6 -82°; C10-C13-P14-C15 -151°; C2-C3-N17-O18 162°; C3-N17-O18-H33 123°, 2.48

C#C/C(=C/c1ccc(O)c(Br)c1)S(N)(=O)=O

1: C3-C4-C5-C6 -149°; C7-C8-O9-H21 -179°; C2-C3-S13-N14 -27°; C3-S13-N14-H23 -68°, 0.00
2: C3-C4-C5-C6 -142°; C7-C8-O9-H21 -179°; C2-C3-S13-N14 -135°; C3-S13-N14-H23 -65°, 1.05
3: C3-C4-C5-C6 -41°; C7-C8-O9-H21 -179°; C2-C3-S13-N14 136°; C3-S13-N14-H23 -68°, 1.16
4: C3-C4-C5-C6 145°; C7-C8-O9-H21 179°; C2-C3-S13-N14 137°; C3-S13-N14-H23 -109°, 1.65
5: C3-C4-C5-C6 43°; C7-C8-O9-H21 179°; C2-C3-S13-N14 -138°; C3-S13-N14-H23 115°, 1.86